Calculated enthalpies of isomers of C8H15NO2 (isolated molecules, 298.15 K, ±0.5 kcal/mol):

{"isomer": "CC(C)C[C@H](CC=O)C(N)=O", "relative_enthalpy_kcal_per_mol": 3.9}
{"isomer": "CCN1CC[C@H](OC)CC1=O", "relative_enthalpy_kcal_per_mol": 17.7}
{"isomer": "CC(=O)[C@H]1CN[C@@H](CCO)C1", "relative_enthalpy_kcal_per_mol": 22.8}
{"isomer": "CC(C)(C)CC(O)(O)CC#N", "relative_enthalpy_kcal_per_mol": 13.6}
{"isomer": "O/N=C\\[C@H]1CCCCOCC1", "relative_enthalpy_kcal_per_mol": 67.8}
{"isomer": "NC(=O)[C@@H]1CC[C@@H](CO)CC1", "relative_enthalpy_kcal_per_mol": 0.0}
{"isomer": "CC(C)(C)CC(=O)NCC=O", "relative_enthalpy_kcal_per_mol": 8.4}
{"isomer": "CCN1CC[C@H](CO)CC1=O", "relative_enthalpy_kcal_per_mol": 9.4}
{"isomer": "O[C@H]1CO[C@H]2CNCC[C@@H]2C1", "relative_enthalpy_kcal_per_mol": 24.5}
{"isomer": "CO[C@](O)(CC#N)C(C)(C)C", "relative_enthalpy_kcal_per_mol": 24.9}
{"isomer": "CC(C)(C)/C=N/CCC(=O)O", "relative_enthalpy_kcal_per_mol": 9.3}
{"isomer": "CO[C@H]1C[C@H](CN)CCC1=O", "relative_enthalpy_kcal_per_mol": 28.5}